Bond dissociation enthalpy by substituent (calculated, isolated molecules, 298.15 K, ±0.5 kcal/mol)

substituent,molecule,product,bond dissociation enthalpy (kcal/mol)
cyclopropyl,FC(F)(F)c1ccc2cc(C3CC3)oc2c1,FC(F)(F)c1[c]cc2cc(C3CC3)oc2c1 + [H],114.5
carboxy,O=C(O)c1cc2ccc(C(F)(F)F)cc2o1,O=C(O)c1cc2c[c]c(C(F)(F)F)cc2o1 + [H],114.7
methylthio,CSc1cc2ccc(C(F)(F)F)cc2o1,CSc1cc2c[c]c(C(F)(F)F)cc2o1 + [H],114.5
formyl,O=Cc1cc2ccc(C(F)(F)F)cc2o1,O=Cc1cc2c[c]c(C(F)(F)F)cc2o1 + [H],114.8
acetamido,CC(=O)Nc1cc2ccc(C(F)(F)F)cc2o1,CC(=O)Nc1cc2c[c]c(C(F)(F)F)cc2o1 + [H],114.5
hydroxymethyl,OCc1cc2ccc(C(F)(F)F)cc2o1,OCc1cc2c[c]c(C(F)(F)F)cc2o1 + [H],114.6
methylsulfonyl,CS(=O)(=O)c1cc2ccc(C(F)(F)F)cc2o1,CS(=O)(=O)c1cc2c[c]c(C(F)(F)F)cc2o1 + [H],114.9
chloro,FC(F)(F)c1ccc2cc(Cl)oc2c1,FC(F)(F)c1[c]cc2cc(Cl)oc2c1 + [H],114.7
H,FC(F)(F)c1ccc2ccoc2c1,FC(F)(F)c1[c]cc2ccoc2c1 + [H],114.6
methoxy,COc1cc2ccc(C(F)(F)F)cc2o1,COc1cc2c[c]c(C(F)(F)F)cc2o1 + [H],114.4
isopropyl,CC(C)c1cc2ccc(C(F)(F)F)cc2o1,CC(C)c1cc2c[c]c(C(F)(F)F)cc2o1 + [H],114.1
dimethylamino,CN(C)c1cc2ccc(C(F)(F)F)cc2o1,CN(C)c1cc2c[c]c(C(F)(F)F)cc2o1 + [H],114.3
aminomethyl,NCc1cc2ccc(C(F)(F)F)cc2o1,NCc1cc2c[c]c(C(F)(F)F)cc2o1 + [H],114.6
ethyl,CCc1cc2ccc(C(F)(F)F)cc2o1,CCc1cc2c[c]c(C(F)(F)F)cc2o1 + [H],114.5
ethynyl,C#Cc1cc2ccc(C(F)(F)F)cc2o1,C#Cc1cc2c[c]c(C(F)(F)F)cc2o1 + [H],114.7
cyano,N#Cc1cc2ccc(C(F)(F)F)cc2o1,N#Cc1cc2c[c]c(C(F)(F)F)cc2o1 + [H],114.9
methyl,Cc1cc2ccc(C(F)(F)F)cc2o1,Cc1cc2c[c]c(C(F)(F)F)cc2o1 + [H],114.6
carbamoyl,NC(=O)c1cc2ccc(C(F)(F)F)cc2o1,NC(=O)c1cc2c[c]c(C(F)(F)F)cc2o1 + [H],114.6
vinyl,C=Cc1cc2ccc(C(F)(F)F)cc2o1,C=Cc1cc2c[c]c(C(F)(F)F)cc2o1 + [H],114.6
methoxycarbonyl,COC(=O)c1cc2ccc(C(F)(F)F)cc2o1,COC(=O)c1cc2c[c]c(C(F)(F)F)cc2o1 + [H],114.6

substituent,molecule,product,bond dissociation enthalpy (kcal/mol)
2-hydroxyethyl,CC(F)CCCO,C[CH]F + [CH2]CCO,91.7
cyclopropyl,CC(F)CC1CC1,C[CH]F + [CH2]C1CC1,88.6
nitro,CC(F)C[N+](=O)[O-],C[CH]F + [CH2][N+](=O)[O-],90.0
hydroxymethyl,CC(F)CCO,C[CH]F + [CH2]CO,92.1
chloro,CC(F)CCl,C[CH]F + [CH2]Cl,89.1
benzyl,CC(F)CCc1ccccc1,C[CH]F + [CH2]Cc1ccccc1,92.3
acetamido,CC(=O)NCC(C)F,[CH2]NC(C)=O + C[CH]F,86.0
methylsulfonyl,CC(F)CS(C)(=O)=O,C[CH]F + [CH2]S(C)(=O)=O,93.9
amino,CC(F)CN,C[CH]F + [CH2]N,84.7
isopropyl,CC(C)CC(C)F,[CH2]C(C)C + C[CH]F,91.0
H,CC(C)F,[CH3] + C[CH]F,91.9
propargyl,C#CCCC(C)F,C#CC[CH2] + C[CH]F,92.5
tert-butyl,CC(F)CC(C)(C)C,C[CH]F + [CH2]C(C)(C)C,90.1
carboxy,CC(F)CC(=O)O,C[CH]F + [CH2]C(=O)O,87.1
ethynyl,C#CCC(C)F,C#C[CH2] + C[CH]F,80.2

substituent,molecule,product,bond dissociation enthalpy (kcal/mol)
fluoro,CC(=O)OC1CCN(F)C1,CC(=O)OC1[CH]CN(F)C1 + [H],99.9
ethyl,CCN1CCC(OC(C)=O)C1,CCN1C[CH]C(OC(C)=O)C1 + [H],99.1
cyano,CC(=O)OC1CCN(C#N)C1,CC(=O)OC1[CH]CN(C#N)C1 + [H],100.2
carboxy,CC(=O)OC1CCN(C(=O)O)C1,CC(=O)OC1[CH]CN(C(=O)O)C1 + [H],100.9
acetamido,CC(=O)NN1CCC(OC(C)=O)C1,CC(=O)NN1C[CH]C(OC(C)=O)C1 + [H],99.4
carbamoyl,CC(=O)OC1CCN(C(N)=O)C1,CC(=O)OC1[CH]CN(C(N)=O)C1 + [H],99.9
nitro,CC(=O)OC1CCN([N+](=O)[O-])C1,CC(=O)OC1[CH]CN([N+](=O)[O-])C1 + [H],99.9
methylthio,CSN1CCC(OC(C)=O)C1,CSN1C[CH]C(OC(C)=O)C1 + [H],98.8
chloro,CC(=O)OC1CCN(Cl)C1,CC(=O)OC1[CH]CN(Cl)C1 + [H],99.0
methylsulfonyl,CC(=O)OC1CCN(S(C)(=O)=O)C1,CC(=O)OC1[CH]CN(S(C)(=O)=O)C1 + [H],100.4
tert-butyl,CC(=O)OC1CCN(C(C)(C)C)C1,CC(=O)OC1[CH]CN(C(C)(C)C)C1 + [H],98.9
aminomethyl,CC(=O)OC1CCN(CN)C1,CC(=O)OC1[CH]CN(CN)C1 + [H],99.1
ethynyl,C#CN1CCC(OC(C)=O)C1,C#CN1C[CH]C(OC(C)=O)C1 + [H],99.0
bromo,CC(=O)OC1CCN(Br)C1,CC(=O)OC1[CH]CN(Br)C1 + [H],99.6
methoxy,CON1CCC(OC(C)=O)C1,CON1C[CH]C(OC(C)=O)C1 + [H],99.5
H,CC(=O)OC1CCNC1,CC(=O)OC1[CH]CNC1 + [H],98.9
methoxycarbonyl,COC(=O)N1CCC(OC(C)=O)C1,COC(=O)N1C[CH]C(OC(C)=O)C1 + [H],100.2
cyclopropyl,CC(=O)OC1CCN(C2CC2)C1,CC(=O)OC1[CH]CN(C2CC2)C1 + [H],99.1
benzyl,CC(=O)OC1CCN(Cc2ccccc2)C1,CC(=O)OC1[CH]CN(Cc2ccccc2)C1 + [H],98.9
trifluoromethyl,CC(=O)OC1CCN(C(F)(F)F)C1,CC(=O)OC1[CH]CN(C(F)(F)F)C1 + [H],99.4